**Tautomers (calculated, isolated molecules, 298.15 K, ±2 kJ/mol)**

tautomer A: tautomer B | ΔH (A to B) (kJ/mol) | ΔG (A to B) (kJ/mol) | B at equilibrium (%)
CC(=O)NCC(=O)CC(=O)c1ccncc1: CC(=O)NCC(=O)C=C(O)c1ccncc1 | -16 | -15 | >99
CC(O)=NCC(O)=CC(=O)c1ccncc1: CC(=O)NCC(=O)C=C(O)c1ccncc1 | -63 | -69 | >99
CC(O)=NC=C(O)CC(=O)c1ccncc1: CC(=O)NCC(=O)C=C(O)c1ccncc1 | -92 | -93 | >99
C=C(O)N=CC(O)=CC(O)=C1C=CNC=C1: CC(=O)NCC(=O)C=C(O)c1ccncc1 | -196 | -199 | >99
CC(=O)OC(=O)CC(O)=CC1CCC1: CC(=O)OC(O)=CC(=O)CC1CCC1 | -25 | -21 | >99
C=C(O)OC(O)=CC(O)=CC1CCC1: CC(=O)OC(O)=CC(=O)CC1CCC1 | -180 | -180 | >99
C=C(O)OC(=O)C=C(O)CC1CCC1: CC(=O)OC(O)=CC(=O)CC1CCC1 | -51 | -54 | >99
C=C(O)OC(O)=CC(O)=CCc1ccccc1: CC(=O)OC(O)=CC(=O)CCc1ccccc1 | -185 | -184 | >99
CC(=O)OC(=O)C=C(O)CCc1ccccc1: CC(=O)OC(O)=CC(=O)CCc1ccccc1 | 22 | 22 | <1
CC(=O)OC(=O)CC(=O)CCc1ccccc1: CC(=O)OC(O)=CC(=O)CCc1ccccc1 | 22 | 23 | <1
CC(=O)OC(=O)CC(O)=CCc1ccccc1: CC(=O)OC(O)=CC(=O)CCc1ccccc1 | -26 | -24 | >99
CC(=O)OC=C(O)CC(O)=CN: CC(=O)OCC(=O)C=C(O)CN | -74 | -71 | >99
C=C(O)OCC(=O)CC(=O)CN: CC(=O)OCC(=O)C=C(O)CN | -115 | -114 | >99
C=C(O)OCC(=O)C=C(O)CN: CC(=O)OCC(=O)C=C(O)CN | -113 | -115 | >99
C=C(O)OC=C(O)CC(O)=CN: CC(=O)OCC(=O)C=C(O)CN | -180 | -180 | >99
CC(=O)OC=C(O)C=C(O)CO: CC(=O)OCC(=O)C=C(O)CO | -75 | -71 | >99
C=C(O)OCC(=O)CC(O)C=O: CC(=O)OCC(=O)C=C(O)CO | -126 | -127 | >99
CC(=O)OCC(=O)CC(O)=CO: CC(=O)OCC(=O)C=C(O)CO | -28 | -28 | >99
CC(=O)OCC(O)=CC(=O)CO: CC(=O)OCC(=O)C=C(O)CO | 9 | 10 | 2
CC(=O)OCC(=O)CC=O: CC(=O)OCC(=O)C=CO | -17 | -15 | >99
C=C(O)OC=C(O)CC=O: CC(=O)OCC(=O)C=CO | -161 | -157 | >99
CC(=O)OC=C(O)CC=O: CC(=O)OCC(=O)C=CO | -53 | -47 | >99
CC(=O)OCC(O)=CC=O: CC(=O)OCC(=O)C=CO | -10 | -9 | 97